## Calculated proton affinities (isolated molecules, 298.15 K, from a machine-learned potential, ±0.5 kcal/mol)

### CC(=O)OCCCCCO

{"ion_formed": "CC(=[OH+])OCCCCCO", "atom": "O", "proton_affinity_kcal_per_mol": 209.9}
{"ion_formed": "CC(=O)[OH+]CCCCCO", "atom": "O", "proton_affinity_kcal_per_mol": 201.9}

### CC(=O)OCCCCF

{"ion_formed": "CC(=[OH+])OCCCCF", "atom": "O", "proton_affinity_kcal_per_mol": 203.1}
{"ion_formed": "CC(=O)[OH+]CCCCF", "atom": "O", "proton_affinity_kcal_per_mol": 190.1}

### CC(=O)OCCCCN

{"ion_formed": "CC(=O)OCCCC[NH3+]", "atom": "N", "proton_affinity_kcal_per_mol": 232.6}
{"ion_formed": "CC(=[OH+])OCCCCN", "atom": "O", "proton_affinity_kcal_per_mol": 204.3}

### CC(=O)OCCCCc1ccccc1

{"ion_formed": "CC(=[OH+])OCCCCc1ccccc1", "atom": "O", "proton_affinity_kcal_per_mol": 208.8}
{"ion_formed": "CC(=O)[OH+]CCCCc1ccccc1", "atom": "O", "proton_affinity_kcal_per_mol": 194.3}

### CC(=O)OCCCN(C)C

{"ion_formed": "CC(=O)OCCC[NH+](C)C", "atom": "N", "proton_affinity_kcal_per_mol": 238.1}